# Heats of reaction, calculated (isolated molecules, 298.15 K, ±0.7 kcal/mol)

{"reaction": "C#Cc1ccc(N)cn1 + chlorine, ClCl → C#Cc1ncc(N)cc1Cl + hydrogen chloride, Cl", "heat_of_reaction_kcal_per_mol": -27.8}
{"reaction": "C#Cc1ccc(N)cn1 + hydrogen, [H][H] → C=Cc1ccc(N)cn1", "heat_of_reaction_kcal_per_mol": -43.5}
{"reaction": "CN(C)CNC(=O)NCCN + chlorine, ClCl → CN(C)CNC(=O)NCC(N)Cl + hydrogen chloride, Cl", "heat_of_reaction_kcal_per_mol": -34.3}
{"reaction": "CN(C)CNC(=O)NCCN + chlorine, ClCl → CN(C)CNC(=O)NC(Cl)CN + hydrogen chloride, Cl", "heat_of_reaction_kcal_per_mol": -33.2}